Electron affinities of radicals, calculated (isolated molecules, 298.15 K, from a machine-learned potential, ±1.9 kJ/mol)

| radical | anion | electron affinity (kJ/mol) |
| --- | --- | --- |
| FC(F)(F)CC([S])Cl | FC(F)(F)CC([S-])Cl | 292 |
| N#C[C](Cl)CB(O)O | N#C[C-](Cl)CB(O)O | 202 |
| N#CC(Cl)CB([O])O | N#CC(Cl)CB([O-])O | 370 |
| N#CC[C](Cl)C#N | N#CC[C-](Cl)C#N | 235 |
| N#CCC(Cl)C[O] | N#CCC(Cl)C[O-] | 278 |